Reaction enthalpies from bond strengths, computed (gas phase, 298.15 K, bond dissociation enthalpies in kJ/mol, ±1.9 kJ/mol):

C=C(C)C1=CC1 + BrBr -> C=C(C)Br + BrC1=CC1
Broken: C-C in C=C(C)C1=CC1 477.3, Br-Br in BrBr 192.5
Formed: C-Br in C=C(C)Br 330.6, C-Br in BrC1=CC1 323.5
ΔH = 669.8 - 654.1 = 15.7 kJ/mol